Calculated reaction thermochemistry (isolated molecules, 298.15 K, ±0.6 kcal/mol)

{"reaction": "CCOC1CCCCC1S + methane, C → ethane, CC + COC1CCCCC1S", "reaction_enthalpy_kcal_per_mol": 6.0, "delta_g_kcal_per_mol": 5.1}
{"reaction": "CCOC1CCCCCC1C(C)(C)C + chlorine, ClCl → CCOC1CCCCC(Cl)C1C(C)(C)C + hydrogen chloride, Cl", "reaction_enthalpy_kcal_per_mol": -29.2, "delta_g_kcal_per_mol": -27.9}
{"reaction": "CCOC1CCCN1 + chlorine, ClCl → CCOC1CC(Cl)CN1 + hydrogen chloride, Cl", "reaction_enthalpy_kcal_per_mol": -30.2, "delta_g_kcal_per_mol": -29.4}
{"reaction": "CCOC1CCCO1 + chlorine, ClCl → ClCCOC1CCCO1 + hydrogen chloride, Cl", "reaction_enthalpy_kcal_per_mol": -27.5, "delta_g_kcal_per_mol": -27.0}